## Tautomers, computed (gas phase, 298.15 K, machine-learned potential, ±0.4 kcal/mol)

tautomer A        tautomer B        ΔH (A to B) (kcal/mol)  ΔG (A to B) (kcal/mol)
CC(O)=C1CC1C=CCN  CC(=O)C1CC1C=CCN  -21.7                   -21.3
C=C(O)C1CC1C=CCN  CC(=O)C1CC1C=CCN  -15.5                   -15.5
C=C(O)C1CC1C=CO   CC(=O)C1CC1C=CO   -15.5                   -16.1
CC(O)=C1CC1C=CO   CC(=O)C1CC1C=CO   -21.6                   -21.8
CC(O)=C1CC1CC=O   CC(=O)C1CC1C=CO   -11.6                   -12.1
C=C(O)C1CC1CC=O   CC(=O)C1CC1C=CO   -4.6                    -5.6